**Reaction enthalpies from bond strengths, calculated (gas phase, 298.15 K, bond dissociation enthalpies in kcal/mol, machine-learned potential, ±0.6 kcal/mol)**

NCCCCOO + methane, C → CCCOO + ethylamine, CCN; broken C-C in NCCCCOO 90.0, C-H in methane, C 104.7; formed C-C in CCCOO 90.4, C-H in ethylamine, CCN 101.7; ΔH 194.7 - 192.1 = 2.6 kcal/mol

CS(=O)(=O)c1oc(F)cc1S + chlorine, ClCl → hydrogen chloride, Cl + O=S(=O)(CCl)c1oc(F)cc1S; broken H-C in CS(=O)(=O)c1oc(F)cc1S 103.6, Cl-Cl in chlorine, ClCl 57.8; formed H-Cl in hydrogen chloride, Cl 103.0, C-Cl in O=S(=O)(CCl)c1oc(F)cc1S 81.5; ΔH 161.4 - 184.5 = -23.1 kcal/mol

CC(=O)c1cccc(CCC(C)(C)C)c1 + hydrogen fluoride, F → CC(C)(C)CCc1cccc(F)c1 + acetaldehyde, CC=O; broken C-C in CC(=O)c1cccc(CCC(C)(C)C)c1 97.9, F-H in hydrogen fluoride, F 136.3; formed C-F in CC(C)(C)CCc1cccc(F)c1 126.6, C-H in acetaldehyde, CC=O 89.1; ΔH 234.2 - 215.7 = 18.5 kcal/mol